Geometry, computed (isolated molecules, Å, at the energy minimum)

17
C5H9BrO2
H -0.3505 1.7058 -2.3008
C 0.9857 0.1200 2.6551
H -0.8155 0.2059 -3.1372
C 0.1546 -0.0688 1.6267
H 0.7847 0.8478 3.4232
H -2.0628 1.2329 -2.3967
H -0.4754 -1.7844 0.5505
C 0.3193 -0.3909 -0.8551
C -1.0470 0.8639 -2.2964
H -1.3201 0.6547 0.6865
H 1.2743 -1.5814 0.6386
H 1.0697 0.4056 -0.9052
O -0.9832 0.6816 1.5938
H 0.5433 -1.1249 -1.6352
C 0.3336 -1.0511 0.5114
Br 2.5630 -0.8712 2.9174
O -0.9736 0.1544 -1.0765

Structure: COCC/C(O)=C\Br